Spring of single atoms of Al and O, Al12O12, calculated

Start (Å):
O 2.95 -0.03 -0.05
O 0.73 2.77 0.77
O -1.10 2.69 1.08
O -2.30 1.45 1.55
Al -2.83 -0.23 1.89
Al -2.16 -1.97 2.29
Al -0.50 -2.87 2.73
Al 1.28 -2.52 3.06
O 2.58 -1.30 3.50
O 2.88 0.50 3.91
Al 2.07 2.22 4.30
O 0.29 2.74 4.69
Al -1.42 2.42 5.05
O -2.62 1.05 5.52
Al -2.80 -0.73 5.78
O -1.86 -2.27 6.23
Al -0.10 -2.87 6.63
O 1.78 -2.33 6.97
O 2.71 -0.81 7.42
Al 2.59 1.01 7.75
Al 1.62 2.37 8.13
Al -0.29 2.84 8.57
O -1.88 2.19 8.87
Al -2.90 0.54 9.41

Relaxed: Al12O10 and O2 (oxygen)
Energy released: 4704 kJ/mol, ±2%

Heated to 2200 K, 1.5 ps at each temperature: Al10O9, Al2O and O2